# Bond dissociation enthalpy by substituent, computed (isolated molecules, 298.15 K, ±2 kJ/mol)

| substituent | molecule | product | bond dissociation enthalpy (kJ/mol) |
| --- | --- | --- | --- |
| H | O=CCC(=O)c1ccccc1 | [CH2]C=O + O=[C]c1ccccc1 | 316.3 |
| dihydroxyboryl | O=C(CC(=O)c1ccccc1)B(O)O | [CH2]C(=O)B(O)O + O=[C]c1ccccc1 | 318.1 |
| 4-pyridyl | O=C(CC(=O)c1ccncc1)c1ccccc1 | O=[C]c1ccccc1 + [CH2]C(=O)c1ccncc1 | 325.9 |
| mercapto | O=C(S)CC(=O)c1ccccc1 | [CH2]C(=O)S + O=[C]c1ccccc1 | 326.5 |
| dimethylphosphino | CP(C)C(=O)CC(=O)c1ccccc1 | [CH2]C(=O)P(C)C + O=[C]c1ccccc1 | 327.1 |
| 2-oxopropyl | CC(=O)CC(=O)CC(=O)c1ccccc1 | [CH2]C(=O)CC(C)=O + O=[C]c1ccccc1 | 327.2 |
| phenyl | O=C(CC(=O)c1ccccc1)c1ccccc1 | O=[C]c1ccccc1 + [CH2]C(=O)c1ccccc1 | 328.4 |
| hydroxy | O=C(O)CC(=O)c1ccccc1 | [CH2]C(=O)O + O=[C]c1ccccc1 | 329.0 |
| methoxy | COC(=O)CC(=O)c1ccccc1 | [CH2]C(=O)OC + O=[C]c1ccccc1 | 329.3 |
| phenoxy | O=C(CC(=O)c1ccccc1)Oc1ccccc1 | [CH2]C(=O)Oc1ccccc1 + O=[C]c1ccccc1 | 331.5 |

| substituent | molecule | product | bond dissociation enthalpy (kJ/mol) |
| --- | --- | --- | --- |
| vinyl | C=CC1CCN(C(=O)OC)CC1 | C=C[C]1CCN(C(=O)OC)CC1 + [H] | 350.5 |
| formyl | COC(=O)N1CCC(C=O)CC1 | COC(=O)N1CC[C](C=O)CC1 + [H] | 362.3 |
| ethynyl | C#CC1CCN(C(=O)OC)CC1 | C#C[C]1CCN(C(=O)OC)CC1 + [H] | 364.8 |
| acetyl | COC(=O)N1CCC(C(C)=O)CC1 | COC(=O)N1CC[C](C(C)=O)CC1 + [H] | 370.2 |
| cyano | COC(=O)N1CCC(C#N)CC1 | COC(=O)N1CC[C](C#N)CC1 + [H] | 377.5 |
| methoxycarbonyl | COC(=O)C1CCN(C(=O)OC)CC1 | COC(=O)[C]1CCN(C(=O)OC)CC1 + [H] | 379.8 |
| dimethylamino | COC(=O)N1CCC(N(C)C)CC1 | COC(=O)N1CC[C](N(C)C)CC1 + [H] | 383.5 |
| mercapto | COC(=O)N1CCC(S)CC1 | COC(=O)N1CC[C](S)CC1 + [H] | 389.2 |
| hydroxy | COC(=O)N1CCC(O)CC1 | COC(=O)N1CC[C](O)CC1 + [H] | 392.9 |
| nitro | COC(=O)N1CCC([N+](=O)[O-])CC1 | COC(=O)N1CC[C]([N+](=O)[O-])CC1 + [H] | 392.9 |
| methoxy | COC(=O)N1CCC(OC)CC1 | CO[C]1CCN(C(=O)OC)CC1 + [H] | 398.8 |
| cyclopropyl | COC(=O)N1CCC(C2CC2)CC1 | COC(=O)N1CC[C](C2CC2)CC1 + [H] | 403.2 |
| methylsulfonyl | COC(=O)N1CCC(S(C)(=O)=O)CC1 | COC(=O)N1CC[C](S(C)(=O)=O)CC1 + [H] | 405.1 |
| isopropyl | COC(=O)N1CCC(C(C)C)CC1 | COC(=O)N1CC[C](C(C)C)CC1 + [H] | 406.2 |
| aminomethyl | COC(=O)N1CCC(CN)CC1 | COC(=O)N1CC[C](CN)CC1 + [H] | 408.2 |
| benzyl | COC(=O)N1CCC(Cc2ccccc2)CC1 | COC(=O)N1CC[C](Cc2ccccc2)CC1 + [H] | 408.5 |
| hydroxymethyl | COC(=O)N1CCC(CO)CC1 | COC(=O)N1CC[C](CO)CC1 + [H] | 408.8 |
| bromo | COC(=O)N1CCC(Br)CC1 | COC(=O)N1CC[C](Br)CC1 + [H] | 409.0 |
| acetoxy | COC(=O)N1CCC(OC(C)=O)CC1 | COC(=O)N1CC[C](OC(C)=O)CC1 + [H] | 415.8 |
| trifluoromethyl | COC(=O)N1CCC(C(F)(F)F)CC1 | COC(=O)N1CC[C](C(F)(F)F)CC1 + [H] | 416.6 |

| substituent | molecule | product | bond dissociation enthalpy (kJ/mol) |
| --- | --- | --- | --- |
| isopropyl | CC(C)Cc1cccc(ON=O)c1 | CC(C)Cc1[c]c(ON=O)ccc1 + [H] | 476.0 |
| ethyl | CCCc1cccc(ON=O)c1 | CCCc1[c]c(ON=O)ccc1 + [H] | 476.4 |
| methyl | CCc1cccc(ON=O)c1 | CCc1[c]c(ON=O)ccc1 + [H] | 476.4 |
| H | Cc1cccc(ON=O)c1 | Cc1[c]c(ON=O)ccc1 + [H] | 476.6 |
| fluoro | O=NOc1cccc(CF)c1 | O=NOc1[c]c(CF)ccc1 + [H] | 477.1 |
| carbamoyl | NC(=O)Cc1cccc(ON=O)c1 | NC(=O)Cc1[c]c(ON=O)ccc1 + [H] | 477.4 |
| acetoxy | CC(=O)OCc1cccc(ON=O)c1 | CC(=O)OCc1[c]c(ON=O)ccc1 + [H] | 477.7 |
| trifluoromethyl | O=NOc1cccc(CC(F)(F)F)c1 | O=NOc1[c]c(CC(F)(F)F)ccc1 + [H] | 478.7 |